Deprotonation enthalpies, calculated (gas phase, 298.15 K, ±0.4 kcal/mol):

**O=C(CO)C(O)[N+](=O)[O-]**

{"ion_formed": "O=C(CO)[C-](O)[N+](=O)[O-]", "atom": "C", "deprotonation_enthalpy_kcal_per_mol": 322.2}
{"ion_formed": "O=C([CH-]O)C(O)[N+](=O)[O-]", "atom": "C", "deprotonation_enthalpy_kcal_per_mol": 333.9}

**O=C(CO)C(O)[SiH3]**

{"ion_formed": "O=C(CO)[C-](O)[SiH3]", "atom": "C", "deprotonation_enthalpy_kcal_per_mol": 341.4}
{"ion_formed": "O=C(CO)C([O-])[SiH3]", "atom": "O", "deprotonation_enthalpy_kcal_per_mol": 347.1}
{"ion_formed": "O=C([CH-]O)C(O)[SiH3]", "atom": "C", "deprotonation_enthalpy_kcal_per_mol": 349.8}

**C=C(C)C(Br)CO**

{"ion_formed": "C=C(C)C(Br)C[O-]", "atom": "O", "deprotonation_enthalpy_kcal_per_mol": 363.0}

**CC#CC(Br)CO**

{"ion_formed": "CC#CC(Br)C[O-]", "atom": "O", "deprotonation_enthalpy_kcal_per_mol": 364.9}

**O=CC(Br)CO**

{"ion_formed": "O=C[C-](Br)CO", "atom": "C", "deprotonation_enthalpy_kcal_per_mol": 346.3}
{"ion_formed": "O=CC(Br)C[O-]", "atom": "O", "deprotonation_enthalpy_kcal_per_mol": 355.0}

**OCC(Br)C(F)F**

{"ion_formed": "[O-]CC(Br)C(F)F", "atom": "O", "deprotonation_enthalpy_kcal_per_mol": 357.0}